Calculated isomers (isolated molecules, 298.15 K, from a machine-learned potential, ±0.8 kJ/mol)

C5H9NO2:

| isomer | enthalpy above the lowest of these (kJ/mol) |
| --- | --- |
| CC(=O)O/C(C)=C\N | 0.0 |
| CC(=O)O/C(C)=C/N | 8.2 |

C20H33NO:

| isomer | enthalpy above the lowest of these (kJ/mol) |
| --- | --- |
| CC(=O)N[C@H]1C[C@H]2CCCCC[C@H]2CCC[C@H]1/C=C\C1CC1 | 0.0 |
| CC(=O)N[C@H]1C[C@H]2CCCCC[C@@H]2CCC[C@@H]1/C=C\C1CC1 | 0.9 |
| CC(=O)N[C@H]1C[C@H]2CCCCC[C@H]2CCC[C@@H]1/C=C\C1CC1 | 1.5 |
| CC(=O)N[C@H]1C[C@@H]2CCCCC[C@H]2CCC[C@@H]1/C=C/C1CC1 | 1.5 |

C7H14ClN:

| isomer | enthalpy above the lowest of these (kJ/mol) |
| --- | --- |
| CCCN(C)/C=C/CCl | 0.0 |
| CCCN(C)/C=C\CCl | 15.9 |